**Bond dissociation enthalpies, calculated (gas phase, 298.15 K, ±0.5 kcal/mol)**

Clc1ccnnn1:

bond  radicals formed     bond dissociation enthalpy (kcal/mol)
C-Cl  [Cl] + [c]1ccnnn1   91.0
C-H   Clc1c[c]nnn1 + [H]  108.5
C-H   Clc1[c]cnnn1 + [H]  112.9

C=CCCC(=N)OCN(C)C:

bond  radicals formed               bond dissociation enthalpy (kcal/mol)
C-C   [CH2]C=C + [CH2]C(=N)OCN(C)C  69.4
C-O   C=CCCC(=N)[O] + [CH2]N(C)C    76.5
C-N   C=CCCC(=N)OC[N]C + [CH3]      82.2
C-N   [CH2]OC(=N)CCC=C + C[N]C      83.8
C-H   C=C[CH]CC(=N)OCN(C)C + [H]    86.1
C-C   [CH2]CC=C + CN(C)CO[C]=N      93.2
C-H   C=CC[CH]C(=N)OCN(C)C + [H]    93.4
C-H   [CH2]N(C)COC(=N)CCC=C + [H]   94.1
C-H   C=CCCC(=N)O[CH]N(C)C + [H]    96.7
N-H   C=CCCC(=[N])OCN(C)C + [H]     97.6
C-O   C=CCC[C]=N + CN(C)C[O]        97.7
C-C   [CH]=C + [CH2]CC(=N)OCN(C)C   101.3
C-H   C=[C]CCC(=N)OCN(C)C + [H]     108.0
C-H   [CH]=CCCC(=N)OCN(C)C + [H]    111.4

N#Cc1nc(N)co1:

bond  radicals formed         bond dissociation enthalpy (kcal/mol)
N-H   N#Cc1nc([NH])co1 + [H]  90.4
C-N   N#Cc1n[c]co1 + [NH2]    111.6
C-H   N#Cc1nc(N)[c]o1 + [H]   118.2
C-C   [C]#N + Nc1co[c]n1      134.0